Acidities of CCOC1(S)CCC1 (calculated, isolated molecules, 298.15 K, machine-learned potential, ±0.5 kcal/mol)

| ion formed | atom | deprotonation enthalpy (kcal/mol) |
| --- | --- | --- |
| CCOC1([S-])CCC1 | S | 347.9 |